## Bond dissociation enthalpies, computed (gas phase, 298.15 K, machine-learned potential, ±2 kJ/mol)

### O=C1CC(C(F)(F)F)CN1S

{"bond": "C-F", "radicals_formed": "O=C1CC([C](F)F)CN1S + fluorine atom ([F])", "bond_dissociation_enthalpy_kj_per_mol": 533.6}
{"bond": "C-H", "radicals_formed": "O=C1C[C](C(F)(F)F)CN1S + hydrogen atom ([H])", "bond_dissociation_enthalpy_kj_per_mol": 416.3}
{"bond": "C-C", "radicals_formed": "O=C1C[CH]CN1S + F[C](F)F", "bond_dissociation_enthalpy_kj_per_mol": 409.0}
{"bond": "C-H", "radicals_formed": "O=C1[CH]C(C(F)(F)F)CN1S + hydrogen atom ([H])", "bond_dissociation_enthalpy_kj_per_mol": 404.2}
{"bond": "C-H", "radicals_formed": "O=C1CC(C(F)(F)F)[CH]N1S + hydrogen atom ([H])", "bond_dissociation_enthalpy_kj_per_mol": 394.5}
{"bond": "S-H", "radicals_formed": "O=C1CC(C(F)(F)F)CN1[S] + hydrogen atom ([H])", "bond_dissociation_enthalpy_kj_per_mol": 315.7}
{"bond": "N-S", "radicals_formed": "O=C1CC(C(F)(F)F)C[N]1 + sulfanyl radical ([SH])", "bond_dissociation_enthalpy_kj_per_mol": 297.3}

### Nc1ccc(Br)s1

{"bond": "C-H", "radicals_formed": "Nc1c[c]c(Br)s1 + hydrogen atom ([H])", "bond_dissociation_enthalpy_kj_per_mol": 486.8}
{"bond": "C-H", "radicals_formed": "Nc1[c]cc(Br)s1 + hydrogen atom ([H])", "bond_dissociation_enthalpy_kj_per_mol": 484.7}
{"bond": "C-N", "radicals_formed": "amino radical ([NH2]) + Brc1cc[c]s1", "bond_dissociation_enthalpy_kj_per_mol": 438.0}
{"bond": "C-Br", "radicals_formed": "Nc1cc[c]s1 + bromine atom ([Br])", "bond_dissociation_enthalpy_kj_per_mol": 350.0}
{"bond": "N-H", "radicals_formed": "[NH]c1ccc(Br)s1 + hydrogen atom ([H])", "bond_dissociation_enthalpy_kj_per_mol": 334.8}

### CCC(CC(C)C)=NC

{"bond": "C-H", "radicals_formed": "[CH2]C(C)CC(CC)=NC + hydrogen atom ([H])", "bond_dissociation_enthalpy_kj_per_mol": 424.8}
{"bond": "C-H", "radicals_formed": "[CH2]CC(CC(C)C)=NC + hydrogen atom ([H])", "bond_dissociation_enthalpy_kj_per_mol": 422.8}
{"bond": "C-H", "radicals_formed": "CCC(C[C](C)C)=NC + hydrogen atom ([H])", "bond_dissociation_enthalpy_kj_per_mol": 404.0}
{"bond": "C-C", "radicals_formed": "C[CH]CC(CC)=NC + methyl radical ([CH3])", "bond_dissociation_enthalpy_kj_per_mol": 370.8}
{"bond": "C-H", "radicals_formed": "CCC([CH]C(C)C)=NC + hydrogen atom ([H])", "bond_dissociation_enthalpy_kj_per_mol": 369.4}
{"bond": "C-H", "radicals_formed": "C[CH]C(CC(C)C)=NC + hydrogen atom ([H])", "bond_dissociation_enthalpy_kj_per_mol": 369.4}
{"bond": "C-H", "radicals_formed": "[CH2]N=C(CC)CC(C)C + hydrogen atom ([H])", "bond_dissociation_enthalpy_kj_per_mol": 365.2}
{"bond": "C-C", "radicals_formed": "CC[C]=NC + [CH2]C(C)C", "bond_dissociation_enthalpy_kj_per_mol": 357.2}
{"bond": "C-C", "radicals_formed": "ethyl radical ([CH2]C) + CN=[C]CC(C)C", "bond_dissociation_enthalpy_kj_per_mol": 354.3}
{"bond": "C-C", "radicals_formed": "methyl radical ([CH3]) + [CH2]C(CC(C)C)=NC", "bond_dissociation_enthalpy_kj_per_mol": 329.6}
{"bond": "C-C", "radicals_formed": "[CH2]C(CC)=NC + isopropyl radical (C[CH]C)", "bond_dissociation_enthalpy_kj_per_mol": 322.2}
{"bond": "C-N", "radicals_formed": "CCC(=[N])CC(C)C + methyl radical ([CH3])", "bond_dissociation_enthalpy_kj_per_mol": 298.3}